Computed bonds broken and formed (isolated molecules, 298.15 K, bond dissociation enthalpies in kJ/mol, from a machine-learned potential, ±2 kJ/mol)

COC(=O)C(N)CCF + ClCl (chlorine) -> NC(Cl)CCF + COC(=O)Cl
Broken: C-C in COC(=O)C(N)CCF 359.9, Cl-Cl in ClCl (chlorine) 242.0
Formed: C-Cl in NC(Cl)CCF 343.7, C-Cl in COC(=O)Cl 359.7
ΔH = 601.9 - 703.4 = -101.5 kJ/mol